## Reaction enthalpies from bond strengths, computed (gas phase, 298.15 K, bond dissociation enthalpies in kcal/mol, ±0.5 kcal/mol)

CCC=[N+]=[N-] + OO -> [N-]=[N+]=CO + CCO: ΔH -43.1 kcal/mol
  broken: C-C in CCC=[N+]=[N-] 85.2, O-O in OO 50.1
  formed: C-O in [N-]=[N+]=CO 84.5, C-O in CCO 93.9

NC(=S)NF + [H][H] -> NF + NC=S: ΔH -0.7 kcal/mol
  broken: N-C in NC(=S)NF 78.3, H-H in [H][H] 104.1
  formed: N-H in NF 90.7, C-H in NC=S 92.4

N#Cc1ccc(F)cn1 + N -> N#CN + Fc1cccnc1: ΔH 8.4 kcal/mol
  broken: C-C in N#Cc1ccc(F)cn1 126.6, N-H in N 107.2
  formed: C-N in N#CN 116.9, C-H in Fc1cccnc1 108.5

COOC(=O)CCCl + OO -> OCCl + COOC(=O)CO: ΔH -49.9 kcal/mol
  broken: C-C in COOC(=O)CCCl 84.9, O-O in OO 50.1
  formed: C-O in OCCl 94.6, C-O in COOC(=O)CO 90.3